A distorted molecule: calculated positions (Å), relaxed positions (Å), forces (meV/Å, ±9) and work on the way back, half of force times distance (meV); atoms in the order of the SMILES, hydrogens last

## C=C(/C=C\SC)c1ccc(C#N)cc1

atom x y z x0 y0 z0 Fx Fy Fz work
C1 1.124 0.207 -1.808 1.163 0.190 -1.803 711 4 79 14
C2 0.657 0.345 -0.557 0.675 0.342 -0.560 1132 -606 -341 12
C3 1.475 0.070 0.645 1.475 0.094 0.642 -1128 1245 -61 15
C4 2.437 -0.832 0.770 2.437 -0.833 0.793 667 -969 529 7
S5 2.987 -2.009 -0.401 2.989 -1.971 -0.406 -440 825 -651 17
C6 3.804 -3.144 0.661 3.785 -3.161 0.690 -1341 -1585 1609 50
C7 -0.715 0.715 -0.376 -0.731 0.758 -0.344 -2307 2027 -181 59
C8 -1.454 0.244 0.718 -1.456 0.253 0.739 976 -381 170 -1
C9 -2.742 0.608 0.956 -2.779 0.616 0.944 -2186 1290 -900 51
C10 -3.393 1.525 0.068 -3.395 1.507 0.064 442 -1109 848 8
C11 -4.775 1.894 0.245 -4.760 1.894 0.274 3444 -866 -263 22
N12 -5.839 2.244 0.416 -5.861 2.211 0.440 -3027 863 409 24
C13 -2.670 2.034 -0.998 -2.680 2.028 -1.015 -958 1695 -1511 13
C14 -1.362 1.689 -1.242 -1.360 1.657 -1.211 441 -2459 2374 77
H15 2.159 -0.031 -1.984 2.201 -0.053 -1.978 173 -59 -22 4
H16 0.529 0.375 -2.686 0.530 0.319 -2.670 -315 -28 -57 0
H17 1.245 0.690 1.533 1.251 0.705 1.508 168 -438 -591 5
H18 2.902 -0.919 1.749 2.947 -0.904 1.745 146 -20 -178 3
H19 4.563 -2.687 1.260 4.580 -2.684 1.259 656 304 95 6
H20 4.202 -3.949 0.048 4.214 -3.931 0.056 141 137 0 2
H21 3.069 -3.623 1.398 3.059 -3.613 1.361 880 596 -1065 18
H22 -0.997 -0.432 1.428 -0.983 -0.446 1.415 181 -105 -133 3
H23 -3.341 0.217 1.767 -3.338 0.212 1.775 281 -97 110 1
H24 -3.173 2.788 -1.675 -3.160 2.729 -1.684 639 -1016 860 30
H25 -0.807 2.071 -2.036 -0.802 2.084 -2.032 621 752 -1128 4

Sum of the work: 443 meV. Energy above the relaxed shape: 452 meV